Bond dissociation enthalpies of NCc1cccc(CCCl)c1 (calculated, gas phase, 298.15 K, machine-learned potential, ±0.02 eV):

bond: radicals formed | bond dissociation enthalpy (eV)
C-N: [NH2] + [CH2]c1cccc(CCCl)c1 | 3.171
C-C: [CH2]N + ClCCc1c[c]ccc1 | 4.128
C-C: NCc1c[c]ccc1 + [CH2]CCl | 4.450
C-C: [CH2]c1cccc(CN)c1 + [CH2]Cl | 3.327
C-Cl: [CH2]Cc1cccc(CN)c1 + [Cl] | 3.708
N-H: [NH]Cc1cccc(CCCl)c1 + [H] | 4.364
C-H: N[CH]c1cccc(CCCl)c1 + [H] | 3.468
C-H: NCc1[c]ccc(CCCl)c1 + [H] | 4.888
C-H: NCc1c[c]cc(CCCl)c1 + [H] | 4.874
C-H: NCc1cc[c]c(CCCl)c1 + [H] | 4.895
C-H: NCc1cccc([CH]CCl)c1 + [H] | 3.820
C-H: NCc1cccc(C[CH]Cl)c1 + [H] | 4.254
C-H: NCc1[c]c(CCCl)ccc1 + [H] | 4.879